Computed electron affinities of radicals (isolated molecules, 298.15 K, machine-learned potential, ±0.5 kcal/mol):

radical,anion,electron affinity (kcal/mol)
COC1CCN(C[O])C1,COC1CCN(C[O-])C1,49.7